**Electron affinities of radicals (calculated, gas phase, 298.15 K, machine-learned potential, ±0.5 kcal/mol)**

radical: anion; electron affinity (kcal/mol)
- CC(=O)[CH]OC(=O)CBr: CC(=O)[CH-]OC(=O)CBr; 49.1
- [CH2]C(=O)CCOC(=O)CCF: [CH2-]C(=O)CCOC(=O)CCF; 50.4
- [CH2]C(=O)CC(=O)OCS: [CH2-]C(=O)CC(=O)OCS; 50.4
- CC(=O)[CH]OC(=O)CC(=O)N=[N+]=[N-]: CC(=O)[CH-]OC(=O)CC(=O)N=[N+]=[N-]; 51.5
- [CH2]C(=O)CCOC(=O)CCCl: [CH2-]C(=O)CCOC(=O)CCCl; 53.1
- CC(=O)[CH]COC(=O)CCCl: CC(=O)[CH-]COC(=O)CCCl; 53.3
- CC(=O)[CH]COC(=O)CCF: CC(=O)[CH-]COC(=O)CCF; 54.8
- CC(=O)COC(=O)[CH]Br: CC(=O)COC(=O)[CH-]Br; 55.8
- [CH2]C(=O)COC(=O)CBr: [CH2-]C(=O)COC(=O)CBr; 55.8
- CC(=O)CCOC(=O)[CH]CF: CC(=O)CCOC(=O)[CH-]CF; 56.1
- [CH2]C(=O)COC(=O)CC(=O)N=[N+]=[N-]: [CH2-]C(=O)COC(=O)CC(=O)N=[N+]=[N-]; 56.5
- CC(=O)CC(=O)O[CH]S(C)(=O)=O: CC(=O)CC(=O)O[CH-]S(C)(=O)=O; 58.4
- [CH2]C(=O)CC(=O)OC[N+](=O)[O-]: [CH2-]C(=O)CC(=O)OC[N+](=O)[O-]; 60.7
- [CH2]C(=O)CC(=O)OCS(C)(=O)=O: [CH2-]C(=O)CC(=O)OCS(C)(=O)=O; 62.5
- CC(=O)CC(=O)OC[S]: CC(=O)CC(=O)OC[S-]; 63.0
- [CH2]S(=O)(=O)COC(=O)CC(C)=O: [CH2-]S(=O)(=O)COC(=O)CC(C)=O; 63.5
- CC(=O)[CH]OC(=O)CB(O)O: CC(=O)[CH-]OC(=O)CB(O)O; 63.7
- [CH2]C(=O)COC(=O)CB(O)O: [CH2-]C(=O)COC(=O)CB(O)O; 64.4
- CC(=O)[CH]C(=O)OCS: CC(=O)[CH-]C(=O)OCS; 66.5
- CC(=O)COC(=O)[CH]B(O)O: CC(=O)COC(=O)[CH-]B(O)O; 66.7
- CC(=O)[CH]C(=O)OC[N+](=O)[O-]: CC(=O)[CH-]C(=O)OC[N+](=O)[O-]; 77.2
- CC(=O)[CH]C(=O)OCS(C)(=O)=O: CC(=O)[CH-]C(=O)OCS(C)(=O)=O; 79.7
- CC(=O)COC(=O)CB([O])O: CC(=O)COC(=O)CB([O-])O; 80.6
- CC(=O)COC(=O)[CH]C(=O)N=[N+]=[N-]: CC(=O)COC(=O)[CH-]C(=O)N=[N+]=[N-]; 81.4